Bond lengths and angles (calculated, gas phase, atoms numbered as in the SMILES, hydrogens last):

FC(F)(F)c1cccc(NCC2CC2)c1:

bond: length (Å)
F1-C2: 1.336
C2-F3: 1.339
C2-F4: 1.343
C2-C5: 1.500
C5:C6: 1.385
C6:C7: 1.394
C7:C8: 1.382
C8:C9: 1.404
C9-N10: 1.385
N10-C11: 1.450
C11-C12: 1.499
C12-C13: 1.498
C13-C14: 1.505
C9:C15: 1.396
C15:C5: 1.393
C14-C12: 1.505
C6-H16: 1.079
C7-H17: 1.081
C8-H18: 1.082
N10-H19: 1.007
C11-H20: 1.092
C11-H21: 1.099
C12-H22: 1.081
C13-H23: 1.078
C13-H24: 1.080
C14-H25: 1.079
C14-H26: 1.081
C15-H27: 1.079

angle: value (degrees)
F1-C2-F3: 107.2
F1-C2-F4: 106.8
F1-C2-C5: 112.3
F3-C2-F4: 106.5
F3-C2-C5: 112.1
F4-C2-C5: 111.7
C2-C5-C6: 119.9
C2-C5-C15: 118.4
C6-C5-C15: 121.7
C5-C6-C7: 118.3
C6-C7-C8: 120.8
C7-C8-C9: 120.8
C8-C9-N10: 119.6
C8-C9-C15: 118.5

FCNc1cccc(-c2ccccc2)c1:

bond: length (Å)
F1-C2: 1.406
C2-N3: 1.400
N3-C4: 1.402
C4:C5: 1.397
C5:C6: 1.386
C6:C7: 1.390
C7:C8: 1.395
C8-C9: 1.480
C9:C10: 1.397
C10:C11: 1.390
C11:C12: 1.391
C12:C13: 1.391
C13:C14: 1.389
C8:C15: 1.397
C15:C4: 1.393
C14:C9: 1.397
C2-H16: 1.087
C2-H17: 1.086
N3-H18: 1.005
C5-H19: 1.082
C6-H20: 1.081
C7-H21: 1.081
C10-H22: 1.082
C11-H23: 1.081
C12-H24: 1.081
C13-H25: 1.081
C14-H26: 1.082
C15-H27: 1.080

angle: value (degrees)
F1-C2-N3: 113.2
C2-N3-C4: 122.0
N3-C4-C5: 118.7
N3-C4-C15: 122.0
C5-C4-C15: 119.3
C4-C5-C6: 120.0
C5-C6-C7: 120.7
C6-C7-C8: 119.8
C7-C8-C9: 120.7
C7-C8-C15: 119.4
C9-C8-C15: 119.9
C8-C9-C10: 120.9
C8-C9-C14: 120.5
C10-C9-C14: 118.6